Vibrations (computed, isolated molecules, harmonic)

**COCC(=O)OCC(C)C, C7H14O3**

Harmonic vibrations (cm^-1): 38, 58, 59, 81, 140, 176, 218, 238, 250, 265, 305, 343, 382, 424, 440, 542, 605, 708, 841, 879, 936, 944, 960, 974, 988, 1033, 1052, 1163, 1178, 1185, 1204, 1210, 1229, 1247, 1319, 1320, 1345, 1383, 1406, 1409, 1420, 1434, 1467, 1486, 1490, 1496, 1498, 1502, 1512, 1519, 1523, 1810, 3005, 3008, 3030, 3031, 3052, 3068, 3090, 3102, 3103, 3107, 3119, 3124, 3128, 3151
Zero-point energy: 548.8 kJ/mol
Entropy at 298.15 K (vibrations below 60 cm^-1 counted as 60): 455.1 J/(mol K)
Rotational constants (GHz): 3.433, 0.567, 0.535

**COCC(=O)OCC(F)(F)F, C5H7F3O3**

Harmonic vibrations (cm^-1): 33, 47, 62, 74, 138, 169, 241, 245, 288, 329, 386, 426, 507, 536, 572, 576, 677, 707, 856, 888, 968, 1008, 1044, 1078, 1176, 1185, 1204, 1213, 1223, 1245, 1320, 1321, 1343, 1410, 1442, 1467, 1487, 1489, 1500, 1522, 1837, 3008, 3012, 3093, 3104, 3106, 3157, 3172
Zero-point energy: 340.3 kJ/mol
Entropy at 298.15 K (vibrations below 60 cm^-1 counted as 60): 446.2 J/(mol K)
Rotational constants (GHz): 2.522, 0.516, 0.507

**COCC(=O)OCC(N)=O, C5H9NO4**

Harmonic vibrations (cm^-1): 32, 47, 51, 94, 124, 173, 197, 265, 288, 303, 389, 474, 523, 527, 550, 585, 677, 698, 873, 949, 973, 1027, 1042, 1072, 1109, 1166, 1186, 1236, 1256, 1295, 1323, 1370, 1386, 1420, 1473, 1488, 1490, 1504, 1515, 1619, 1779, 1807, 3009, 3037, 3072, 3089, 3105, 3143, 3152, 3606, 3748
Zero-point energy: 396.7 kJ/mol
Entropy at 298.15 K (vibrations below 60 cm^-1 counted as 60): 442.2 J/(mol K)
Rotational constants (GHz): 2.220, 0.760, 0.609

**COCC(=O)OCC=O, C5H8O4**

Harmonic vibrations (cm^-1): 41, 67, 100, 133, 148, 182, 254, 282, 345, 374, 472, 576, 672, 751, 789, 875, 910, 971, 1045, 1097, 1115, 1182, 1185, 1226, 1246, 1300, 1321, 1392, 1405, 1416, 1460, 1467, 1488, 1499, 1522, 1799, 1828, 2940, 3009, 3013, 3061, 3096, 3106, 3119, 3154
Zero-point energy: 349.5 kJ/mol
Entropy at 298.15 K (vibrations below 60 cm^-1 counted as 60): 410.8 J/(mol K)
Rotational constants (GHz): 3.321, 0.963, 0.867

**COCC(=O)OCCN, C5H11NO3**

Harmonic vibrations (cm^-1): 31, 64, 85, 120, 147, 184, 210, 261, 311, 315, 373, 467, 502, 585, 729, 823, 872, 905, 952, 976, 1014, 1046, 1088, 1148, 1180, 1185, 1220, 1235, 1248, 1286, 1320, 1390, 1396, 1408, 1428, 1468, 1487, 1490, 1498, 1510, 1523, 1668, 1814, 3002, 3007, 3054, 3057, 3091, 3100, 3106, 3114, 3151, 3505, 3592
Zero-point energy: 447.1 kJ/mol
Entropy at 298.15 K (vibrations below 60 cm^-1 counted as 60): 425.9 J/(mol K)
Rotational constants (GHz): 4.210, 0.679, 0.642

**COCC(=O)OCCO, C5H10O4**

Harmonic vibrations (cm^-1): 40, 51, 87, 141, 144, 195, 236, 324, 325, 381, 461, 518, 533, 597, 709, 828, 906, 954, 976, 1044, 1060, 1109, 1136, 1181, 1185, 1242, 1254, 1259, 1310, 1322, 1388, 1405, 1426, 1466, 1472, 1486, 1490, 1500, 1509, 1521, 1793, 3004, 3007, 3011, 3075, 3089, 3092, 3106, 3147, 3155, 3752
Zero-point energy: 415.1 kJ/mol
Entropy at 298.15 K (vibrations below 60 cm^-1 counted as 60): 417.0 J/(mol K)
Rotational constants (GHz): 3.364, 0.872, 0.756